Bond dissociation enthalpies (computed, isolated molecules, 298.15 K, machine-learned potential, ±2 kJ/mol):

COC(=O)C1CCN([N+](=O)[O-])CC1

| bond | radicals formed | bond dissociation enthalpy (kJ/mol) |
| --- | --- | --- |
| C-O | methyl radical, [CH3] + [O]C(=O)C1CCN([N+](=O)[O-])CC1 | 366.1 |
| C-O | methoxy radical, C[O] + O=[C]C1CCN([N+](=O)[O-])CC1 | 419.6 |
| C-C | CO[C]=O + O=[N+]([O-])N1CC[CH]CC1 | 384.4 |
| C-H | [CH2]OC(=O)C1CCN([N+](=O)[O-])CC1 + hydrogen atom, [H] | 417.1 |
| C-H | COC(=O)[C]1CCN([N+](=O)[O-])CC1 + hydrogen atom, [H] | 379.9 |
| C-H | COC(=O)C1[CH]CN([N+](=O)[O-])CC1 + hydrogen atom, [H] | 422.7 |
| C-H | COC(=O)C1C[CH]N([N+](=O)[O-])CC1 + hydrogen atom, [H] | 389.4 |
| N-N | COC(=O)C1CC[N]CC1 + O=[N+][O-] | 203.0 |

COC(=O)C1CCNCC1

| bond | radicals formed | bond dissociation enthalpy (kJ/mol) |
| --- | --- | --- |
| C-O | methyl radical, [CH3] + [O]C(=O)C1CCNCC1 | 364.2 |
| C-O | methoxy radical, C[O] + O=[C]C1CCNCC1 | 418.3 |
| C-C | CO[C]=O + [CH]1CCNCC1 | 388.1 |
| C-H | [CH2]OC(=O)C1CCNCC1 + hydrogen atom, [H] | 415.2 |
| C-H | COC(=O)[C]1CCNCC1 + hydrogen atom, [H] | 380.1 |
| C-H | COC(=O)C1[CH]CNCC1 + hydrogen atom, [H] | 421.8 |
| C-H | COC(=O)C1C[CH]NCC1 + hydrogen atom, [H] | 383.8 |
| N-H | COC(=O)C1CC[N]CC1 + hydrogen atom, [H] | 400.1 |

COC(=O)N1CCC(Br)CC1

| bond | radicals formed | bond dissociation enthalpy (kJ/mol) |
| --- | --- | --- |
| C-O | methyl radical, [CH3] + [O]C(=O)N1CCC(Br)CC1 | 356.8 |
| C-O | methoxy radical, C[O] + O=[C]N1CCC(Br)CC1 | 409.8 |
| C-N | CO[C]=O + BrC1CC[N]CC1 | 408.1 |
| C-Br | COC(=O)N1CC[CH]CC1 + bromine atom, [Br] | 299.7 |
| C-H | [CH2]OC(=O)N1CCC(Br)CC1 + hydrogen atom, [H] | 414.8 |
| C-H | COC(=O)N1[CH]CC(Br)CC1 + hydrogen atom, [H] | 392.0 |
| C-H | COC(=O)N1C[CH]C(Br)CC1 + hydrogen atom, [H] | 407.7 |
| C-H | COC(=O)N1CC[C](Br)CC1 + hydrogen atom, [H] | 409.0 |

COC(=O)N1CCC(C(=O)O)CC1

| bond | radicals formed | bond dissociation enthalpy (kJ/mol) |
| --- | --- | --- |
| C-O | methyl radical, [CH3] + [O]C(=O)N1CCC(C(=O)O)CC1 | 357.0 |
| C-O | methoxy radical, C[O] + O=[C]N1CCC(C(=O)O)CC1 | 409.7 |
| C-N | CO[C]=O + O=C(O)C1CC[N]CC1 | 408.8 |
| C-C | COC(=O)N1CC[CH]CC1 + O=[C]O | 382.8 |
| C-O | COC(=O)N1CCC([C]=O)CC1 + hydroxyl radical, [OH] | 457.5 |
| C-H | [CH2]OC(=O)N1CCC(C(=O)O)CC1 + hydrogen atom, [H] | 415.2 |
| C-H | COC(=O)N1[CH]CC(C(=O)O)CC1 + hydrogen atom, [H] | 392.1 |
| C-H | COC(=O)N1C[CH]C(C(=O)O)CC1 + hydrogen atom, [H] | 423.3 |
| C-H | COC(=O)N1CC[C](C(=O)O)CC1 + hydrogen atom, [H] | 379.0 |
| O-H | COC(=O)N1CCC(C([O])=O)CC1 + hydrogen atom, [H] | 459.2 |

COC(=O)N1CCC(C(C)=O)CC1

| bond | radicals formed | bond dissociation enthalpy (kJ/mol) |
| --- | --- | --- |
| C-O | methyl radical, [CH3] + CC(=O)C1CCN(C([O])=O)CC1 | 356.0 |
| C-O | methoxy radical, C[O] + CC(=O)C1CCN([C]=O)CC1 | 408.9 |
| C-N | CO[C]=O + CC(=O)C1CC[N]CC1 | 408.3 |
| C-C | COC(=O)N1CC[CH]CC1 + acetyl radical, C[C]=O | 342.3 |
| C-C | COC(=O)N1CCC([C]=O)CC1 + methyl radical, [CH3] | 351.8 |
| C-H | [CH2]OC(=O)N1CCC(C(C)=O)CC1 + hydrogen atom, [H] | 414.9 |
| C-H | COC(=O)N1[CH]CC(C(C)=O)CC1 + hydrogen atom, [H] | 390.5 |
| C-H | COC(=O)N1C[CH]C(C(C)=O)CC1 + hydrogen atom, [H] | 423.8 |
| C-H | COC(=O)N1CC[C](C(C)=O)CC1 + hydrogen atom, [H] | 370.2 |
| C-H | [CH2]C(=O)C1CCN(C(=O)OC)CC1 + hydrogen atom, [H] | 402.0 |

COC(=O)N1CCC(C(C)C)CC1

| bond | radicals formed | bond dissociation enthalpy (kJ/mol) |
| --- | --- | --- |
| C-O | methyl radical, [CH3] + CC(C)C1CCN(C([O])=O)CC1 | 354.2 |
| C-O | methoxy radical, C[O] + CC(C)C1CCN([C]=O)CC1 | 407.9 |
| C-N | CO[C]=O + CC(C)C1CC[N]CC1 | 407.6 |
| C-C | COC(=O)N1CC[CH]CC1 + isopropyl radical, C[CH]C | 359.0 |
| C-C | C[CH]C1CCN(C(=O)OC)CC1 + methyl radical, [CH3] | 365.1 |
| C-H | [CH2]OC(=O)N1CCC(C(C)C)CC1 + hydrogen atom, [H] | 414.0 |
| C-H | COC(=O)N1[CH]CC(C(C)C)CC1 + hydrogen atom, [H] | 391.7 |
| C-H | COC(=O)N1C[CH]C(C(C)C)CC1 + hydrogen atom, [H] | 419.3 |
| C-H | COC(=O)N1CC[C](C(C)C)CC1 + hydrogen atom, [H] | 406.2 |
| C-H | COC(=O)N1CCC([C](C)C)CC1 + hydrogen atom, [H] | 404.0 |
| C-H | [CH2]C(C)C1CCN(C(=O)OC)CC1 + hydrogen atom, [H] | 424.8 |

COC(=O)N1CCC(C(F)(F)F)CC1

| bond | radicals formed | bond dissociation enthalpy (kJ/mol) |
| --- | --- | --- |
| C-O | methyl radical, [CH3] + [O]C(=O)N1CCC(C(F)(F)F)CC1 | 358.2 |
| C-O | methoxy radical, C[O] + O=[C]N1CCC(C(F)(F)F)CC1 | 410.6 |
| C-N | CO[C]=O + FC(F)(F)C1CC[N]CC1 | 408.6 |
| C-C | COC(=O)N1CC[CH]CC1 + F[C](F)F | 419.8 |
| C-F | COC(=O)N1CCC([C](F)F)CC1 + fluorine atom, [F] | 534.4 |
| C-H | [CH2]OC(=O)N1CCC(C(F)(F)F)CC1 + hydrogen atom, [H] | 415.7 |
| C-H | COC(=O)N1[CH]CC(C(F)(F)F)CC1 + hydrogen atom, [H] | 391.4 |
| C-H | COC(=O)N1C[CH]C(C(F)(F)F)CC1 + hydrogen atom, [H] | 424.7 |
| C-H | COC(=O)N1CC[C](C(F)(F)F)CC1 + hydrogen atom, [H] | 416.6 |

COC(=O)N1CCC(C(N)=O)CC1

| bond | radicals formed | bond dissociation enthalpy (kJ/mol) |
| --- | --- | --- |
| C-O | methyl radical, [CH3] + NC(=O)C1CCN(C([O])=O)CC1 | 356.0 |
| C-O | methoxy radical, C[O] + NC(=O)C1CCN([C]=O)CC1 | 409.1 |
| C-N | CO[C]=O + NC(=O)C1CC[N]CC1 | 408.1 |
| C-C | COC(=O)N1CC[CH]CC1 + N[C]=O | 358.7 |
| C-N | COC(=O)N1CCC([C]=O)CC1 + amino radical, [NH2] | 411.5 |
| C-H | [CH2]OC(=O)N1CCC(C(N)=O)CC1 + hydrogen atom, [H] | 415.1 |
| C-H | COC(=O)N1[CH]CC(C(N)=O)CC1 + hydrogen atom, [H] | 389.6 |
| C-H | COC(=O)N1C[CH]C(C(N)=O)CC1 + hydrogen atom, [H] | 420.7 |
| C-H | COC(=O)N1CC[C](C(N)=O)CC1 + hydrogen atom, [H] | 384.1 |
| N-H | COC(=O)N1CCC(C([NH])=O)CC1 + hydrogen atom, [H] | 467.4 |